Enthalpies of isomers (computed, isolated molecules, 298.15 K)

C8H11NO2S (±0.01 eV)

| isomer | relative enthalpy (eV) |
| --- | --- |
| C/N=C(\C[S@@](C)=O)c1ccco1 | 0.000 |
| C/N=C(/C[S@@](C)=O)c1ccco1 | 0.023 |

C5H4F2N2O4 (±0.01 eV)

| isomer | relative enthalpy (eV) |
| --- | --- |
| O=C1NC(=O)[C@@H]([N+](=O)[O-])[C@H]1C(F)F | 0.144 |
| O=C1NC(=O)[C@@H](C(F)F)[C@@H]1[N+](=O)[O-] | 0.000 |

C5H6N2O2 (±0.008 eV)

| isomer | relative enthalpy (eV) |
| --- | --- |
| N#CC/N=C/CC(=O)O | 0.000 |
| N#CC/N=C\CC(=O)O | 0.122 |

C9H7F3N6O (±0.04 eV)

| isomer | relative enthalpy (eV) |
| --- | --- |
| Nc1cncc(OC(F)(F)F)c1/N=N/c1ccn[nH]1 | 2.926 |
| O=C(Nc1ncncn1)Nc1c[nH]cc1C(F)(F)F | 0.000 |
| Nc1nccnc1/N=N/c1c[nH]cc1OC(F)(F)F | 2.593 |